Calculated positions (Å), molecules relaxed and distorted. Atoms in the order of the SMILES, hydrogens last

## C=CC[C@H](NC(C)C)C(=O)O

Relaxed:
26
positions
C 1.877 -0.866 2.336
C 1.082 -1.676 1.637
C 1.003 -1.685 0.143
C -0.323 -1.095 -0.355
N -0.548 0.293 0.044
C 0.009 1.296 -0.873
C -0.905 1.471 -2.074
C 0.168 2.603 -0.118
C -1.504 -1.965 0.087
O -1.466 -3.166 0.101
O -2.589 -1.267 0.428
H 2.555 -0.182 1.839
H 1.890 -0.880 3.416
H 0.420 -2.358 2.158
H 1.077 -2.706 -0.231
H 1.825 -1.104 -0.279
H -0.333 -1.139 -1.446
H -0.134 0.423 0.962
H 0.999 0.974 -1.226
H -0.472 2.178 -2.781
H -1.873 1.851 -1.749
H -1.069 0.532 -2.602
H -0.799 2.934 0.261
H 0.564 3.378 -0.772
H 0.849 2.490 0.727
H -2.303 -0.331 0.364

10.671 eV higher:
26
positions
C 2.037 -0.900 2.560
C 1.199 -1.859 1.631
C 0.889 -1.663 -0.042
C -0.425 -1.133 -0.242
N -0.713 0.630 0.062
C -0.139 1.349 -0.815
C -0.874 1.390 -2.186
C 0.248 2.442 -0.055
C -1.424 -1.913 0.202
O -1.561 -3.107 0.221
O -2.544 -1.263 0.500
H 2.358 -0.244 1.757
H 1.989 -0.840 3.626
H 0.391 -2.394 2.270
H 1.040 -2.672 -0.290
H 1.970 -1.016 -0.286
H -0.368 -1.208 -1.386
H -0.143 0.401 0.913
H 0.986 1.041 -1.351
H -0.450 2.220 -2.917
H -1.972 1.914 -1.812
H -1.044 0.541 -2.622
H -0.831 3.029 0.265
H 0.600 3.331 -0.648
H 0.701 2.455 0.662
H -2.289 -0.351 0.392

## CC(=O)C/C=C\c1cccc([N+](=O)[O-])c1

Relaxed:
26
positions
C 3.100 -1.615 -2.583
C 1.705 -1.174 -2.227
O 1.067 -0.426 -2.933
C 1.133 -1.710 -0.922
C 1.713 -0.978 0.253
C 1.113 -0.028 0.985
C -0.235 0.532 0.808
C -0.803 0.791 -0.446
C -2.086 1.317 -0.550
C -2.831 1.603 0.586
C -2.249 1.358 1.820
N -3.016 1.660 3.037
O -4.151 2.091 2.898
O -2.473 1.462 4.114
C -0.972 0.843 1.954
H 3.765 -1.513 -1.726
H 3.472 -1.035 -3.421
H 3.077 -2.672 -2.853
H 1.391 -2.768 -0.837
H 0.051 -1.611 -0.956
H 2.712 -1.272 0.553
H 1.656 0.349 1.844
H -0.236 0.600 -1.347
H -2.505 1.511 -1.527
H -3.828 2.011 0.534
H -0.569 0.677 2.941

5.210 eV higher:
26
positions
C 3.157 -1.739 -2.523
C 1.766 -1.111 -2.094
O 1.000 -0.346 -2.966
C 1.038 -1.665 -0.905
C 1.740 -1.095 0.243
C 1.183 0.041 0.977
C -0.195 0.566 0.843
C -0.846 0.791 -0.513
C -2.101 1.303 -0.521
C -2.798 1.645 0.453
C -2.268 1.278 1.807
N -2.951 1.625 3.093
O -4.120 2.155 2.914
O -2.447 1.406 4.185
C -1.062 0.877 1.855
H 3.868 -1.461 -1.757
H 3.388 -1.134 -3.276
H 3.025 -2.742 -2.995
H 1.382 -2.817 -0.934
H -0.016 -1.631 -0.927
H 2.683 -1.227 0.532
H 1.660 0.401 1.863
H -0.193 0.586 -1.421
H -2.463 1.480 -1.674
H -3.710 2.046 0.424
H -0.559 0.634 2.960

## CSC/C(O)=C\CN

1.386 eV higher:
19
positions
C 1.820 0.204 -1.632
S 2.433 1.000 -0.054
C 1.196 0.579 1.069
C -0.122 1.037 0.609
O -0.234 2.349 0.325
C -1.249 0.391 0.551
C -1.461 -1.139 0.851
N -1.871 -1.990 -0.268
H 0.836 0.493 -1.814
H 1.810 -0.866 -1.483
H 2.518 0.443 -2.423
H 1.173 -0.476 1.084
H 1.482 0.973 1.855
H 0.706 2.612 0.098
H -2.240 0.848 0.281
H -2.215 -1.250 1.663
H -0.517 -1.467 1.272
H -1.276 -1.777 -1.028
H -2.832 -1.660 -0.579

Relaxed:
19
positions
C 1.842 0.166 -1.638
S 2.463 1.018 -0.178
C 1.178 0.527 1.005
C -0.174 1.035 0.604
O -0.215 2.369 0.305
C -1.304 0.324 0.548
C -1.468 -1.132 0.861
N -1.869 -1.958 -0.284
H 0.836 0.501 -1.881
H 1.851 -0.910 -1.480
H 2.512 0.412 -2.459
H 1.187 -0.552 1.122
H 1.483 0.981 1.948
H 0.681 2.634 0.054
H -2.194 0.859 0.233
H -2.232 -1.261 1.629
H -0.553 -1.554 1.272
H -1.239 -1.784 -1.058
H -2.786 -1.675 -0.604